## Heats of reaction, calculated (gas phase, 298.15 K, ±0.8 kcal/mol)

| reaction | type | heat of reaction (kcal/mol) | ΔG (kcal/mol) | log10 K |
| --- | --- | --- | --- | --- |
| C#CCNc1cccc(-c2ccccc2)c1 + methane (C) = propyne (C#CC) + CNc1cccc(-c2ccccc2)c1 | exchange of groups with methane | 1.5 | -0.1 | 0.1 |
| C#CCNc1cccc(-c2ccccc2)c1 + nitric acid (O[N+](=O)[O-]) = C#CCNc1cc(-c2ccccc2)ccc1[N+](=O)[O-] + water (O) | nitration of the aromatic ring with nitric acid | -32.7 | -31.0 | 22.7 |
| C#CCNc1cccc(Br)c1 + methane (C) = acetylene (C#C) + CCNc1cccc(Br)c1 | exchange of groups with methane | 4.2 | 3.9 | -2.9 |
| C#CCNc1cccc(Br)c1 + nitric acid (O[N+](=O)[O-]) = C#CCNc1cc(Br)ccc1[N+](=O)[O-] + water (O) | nitration of the aromatic ring with nitric acid | -31.6 | -29.9 | 21.9 |
| C#CCNc1cccc(C(=O)O)c1 + methane (C) = C#CCNc1cccc(C)c1 + formic acid (O=CO) | exchange of groups with methane | 10.4 | 7.5 | -5.5 |
| C#CCNc1cccc(C(=O)O)c1 + chlorine (ClCl) = C#CCNc1cc(Cl)cc(C(=O)O)c1 + hydrogen chloride (Cl) | chlorination of the aromatic ring | -29.1 | -28.6 | 20.9 |
| C#CCNc1cccc(C(=O)OC)c1 + hydrogen ([H][H]) = C=CCNc1cccc(C(=O)OC)c1 | hydrogenation of the C#C bond to C=C | -42.1 | -33.5 | 24.6 |
| C#CCNc1cccc(C(=O)OC)c1 + methane (C) = propyne (C#CC) + CNc1cccc(C(=O)OC)c1 | exchange of groups with methane | 1.0 | -0.5 | 0.4 |